Conformers, calculated (gas phase, atoms numbered as in the SMILES, hydrogens last, ±0.4 kJ/mol):

**COCC(=O)/C=C\[C@H](O)c1cccs1**

conformer,shape,relative energy (kJ/mol)
1,C1-O2-C3-C4 -179°; O2-C3-C4-O5 -179°; C3-C4-C6-C7 -163°; C6-C7-C8-O9 -75°; C7-C8-O9-H23 70°; hydrogen bond O9-H···O5 1.99 Å,0.0
2,C1-O2-C3-C4 -72°; O2-C3-C4-O5 154°; C3-C4-C6-C7 169°; C6-C7-C8-O9 -146°; C7-C8-O9-H23 -173°,0.1
3,C1-O2-C3-C4 71°; O2-C3-C4-O5 -148°; C3-C4-C6-C7 174°; C6-C7-C8-O9 -152°; C7-C8-O9-H23 -175°,0.6
4,C1-O2-C3-C4 179°; O2-C3-C4-O5 -179°; C3-C4-C6-C7 171°; C6-C7-C8-O9 -149°; C7-C8-O9-H23 -174°,0.7
5,C1-O2-C3-C4 -179°; O2-C3-C4-O5 173°; C3-C4-C6-C7 171°; C6-C7-C8-O9 -148°; C7-C8-O9-H23 -174°,0.8

**COCC(=O)/C=C/CO**

conformer,shape,relative energy (kJ/mol)
1,C1-O2-C3-C4 -178°; O2-C3-C4-O5 -169°; C3-C4-C6-C7 180°; C6-C7-C8-O9 -2°; C7-C8-O9-H19 -62°,0.0
2,C1-O2-C3-C4 71°; O2-C3-C4-O5 -148°; C3-C4-C6-C7 -178°; C6-C7-C8-O9 -2°; C7-C8-O9-H19 -63°,0.7
3,C1-O2-C3-C4 71°; O2-C3-C4-O5 -154°; C3-C4-C6-C7 -177°; C6-C7-C8-O9 0°; C7-C8-O9-H19 179°,1.1
4,C1-O2-C3-C4 -66°; O2-C3-C4-O5 135°; C3-C4-C6-C7 -6°; C6-C7-C8-O9 3°; C7-C8-O9-H19 65°,1.9
5,C1-O2-C3-C4 -74°; O2-C3-C4-O5 3°; C3-C4-C6-C7 180°; C6-C7-C8-O9 -1°; C7-C8-O9-H19 178°,2.3

**COC[C@H](O)/C=C/C(=O)Br**

conformer,shape,relative energy (kJ/mol)
1,C1-O2-C3-C4 175°; O2-C3-C4-O5 -58°; C3-C4-O5-H17 46°; C3-C4-C6-C7 120°; C6-C7-C8-O9 1°; hydrogen bond O5-H···O2 2.23 Å,0.0
2,C1-O2-C3-C4 -80°; O2-C3-C4-O5 -52°; C3-C4-O5-H17 36°; C3-C4-C6-C7 119°; C6-C7-C8-O9 -177°; hydrogen bond O5-H···O2 2.20 Å,3.1
3,C1-O2-C3-C4 175°; O2-C3-C4-O5 -56°; C3-C4-O5-H17 44°; C3-C4-C6-C7 -105°; C6-C7-C8-O9 -180°; hydrogen bond O5-H···O2 2.19 Å,4.6
4,C1-O2-C3-C4 -176°; O2-C3-C4-O5 57°; C3-C4-O5-H17 -44°; C3-C4-C6-C7 -117°; C6-C7-C8-O9 180°; hydrogen bond O5-H···O2 2.23 Å,6.1
5,C1-O2-C3-C4 175°; O2-C3-C4-O5 -55°; C3-C4-O5-H17 44°; C3-C4-C6-C7 -102°; C6-C7-C8-O9 -1°; hydrogen bond O5-H···O2 2.19 Å,6.2

**COC[C@H](O)/C=C/C(=O)C=O**

conformer,shape,relative energy (kJ/mol)
1,C1-O2-C3-C4 175°; O2-C3-C4-O5 -58°; C3-C4-O5-H18 46°; C3-C4-C6-C7 120°; C6-C7-C8-O9 0°; hydrogen bond O5-H···O2 2.24 Å,0.0
2,C1-O2-C3-C4 175°; O2-C3-C4-O5 -58°; C3-C4-O5-H18 47°; C3-C4-C6-C7 120°; C6-C7-C8-O9 -177°; hydrogen bond O5-H···O2 2.23 Å,2.5
3,C1-O2-C3-C4 175°; O2-C3-C4-O5 -56°; C3-C4-O5-H18 44°; C3-C4-C6-C7 -101°; C6-C7-C8-O9 -2°; hydrogen bond O5-H···O2 2.19 Å,4.9
4,C1-O2-C3-C4 -174°; O2-C3-C4-O5 58°; C3-C4-O5-H18 -46°; C3-C4-C6-C7 127°; C6-C7-C8-O9 177°; hydrogen bond O5-H···O2 2.24 Å,5.8
5,C1-O2-C3-C4 -175°; O2-C3-C4-O5 57°; C3-C4-O5-H18 -44°; C3-C4-C6-C7 -117°; C6-C7-C8-O9 -2°; hydrogen bond O5-H···O2 2.23 Å,7.2

**COC[C@H](O)/C=C\C(=O)C=O**

conformer,shape,relative energy (kJ/mol)
1,C1-O2-C3-C4 176°; O2-C3-C4-O5 -56°; C3-C4-O5-H18 46°; C3-C4-C6-C7 -84°; C6-C7-C8-O9 13°; hydrogen bond O5-H···O2 2.19 Å,0.0
2,C1-O2-C3-C4 -81°; O2-C3-C4-O5 -54°; C3-C4-O5-H18 39°; C3-C4-C6-C7 -82°; C6-C7-C8-O9 10°; hydrogen bond O5-H···O2 2.21 Å,0.9
3,C1-O2-C3-C4 -175°; O2-C3-C4-O5 57°; C3-C4-O5-H18 -41°; C3-C4-C6-C7 -85°; C6-C7-C8-O9 11°; hydrogen bond O5-H···O2 2.20 Å,1.9
4,C1-O2-C3-C4 -178°; O2-C3-C4-O5 -180°; C3-C4-O5-H18 166°; C3-C4-C6-C7 -174°; C6-C7-C8-O9 -13°; hydrogen bond O5-H···O9 1.97 Å,3.8

**COC[C@H](O)/C=C/C(=O)CF**

conformer,shape,relative energy (kJ/mol)
1,C1-O2-C3-C4 -176°; O2-C3-C4-O5 59°; C3-C4-O5-H18 -47°; C3-C4-C6-C7 127°; C6-C7-C8-O9 -3°; hydrogen bond O5-H···O2 2.25 Å,0.0
2,C1-O2-C3-C4 175°; O2-C3-C4-O5 -58°; C3-C4-O5-H18 46°; C3-C4-C6-C7 118°; C6-C7-C8-O9 -169°; hydrogen bond O5-H···O2 2.23 Å,1.7
3,C1-O2-C3-C4 -82°; O2-C3-C4-O5 -53°; C3-C4-O5-H18 38°; C3-C4-C6-C7 116°; C6-C7-C8-O9 2°; hydrogen bond O5-H···O2 2.21 Å,5.5
4,C1-O2-C3-C4 -176°; O2-C3-C4-O5 58°; C3-C4-O5-H18 -45°; C3-C4-C6-C7 125°; C6-C7-C8-O9 -172°; hydrogen bond O5-H···O2 2.23 Å,5.6
5,C1-O2-C3-C4 -175°; O2-C3-C4-O5 57°; C3-C4-O5-H18 -52°; C3-C4-C6-C7 -3°; C6-C7-C8-O9 4°,5.8